Reaction enthalpies from bond strengths, calculated (gas phase, 298.15 K, bond dissociation enthalpies in kcal/mol, ±0.5 kcal/mol)

C=CCC(N)CC(=O)OC + O → COO + C=CCC(N)CC=O; broken O-C in C=CCC(N)CC(=O)OC 101.4, O-H in O 118.6; formed O-O in COO 44.1, C-H in C=CCC(N)CC=O 89.2; ΔH 220.0 - 133.3 = 86.7 kcal/mol